## Conformers, calculated (gas phase, atoms numbered as in the SMILES, hydrogens last, machine-learned potential, ±0.1 kcal/mol)

### O/N=C/ONc1conn1

conformer,shape,relative energy (kcal/mol)
1,H11-O1-N2-C3 177°; N2-C3-O4-N5 -3°; C3-O4-N5-C6 -84°; O4-N5-C6-C7 96°,0.00
2,H11-O1-N2-C3 176°; N2-C3-O4-N5 8°; C3-O4-N5-C6 -159°; O4-N5-C6-C7 -28°,0.63
3,H11-O1-N2-C3 -179°; N2-C3-O4-N5 -173°; C3-O4-N5-C6 -129°; O4-N5-C6-C7 25°,1.44
4,H11-O1-N2-C3 -180°; N2-C3-O4-N5 161°; C3-O4-N5-C6 124°; O4-N5-C6-C7 103°,2.36

### O/N=C\ONc1conn1

conformer,shape,relative energy (kcal/mol)
1,H11-O1-N2-C3 179°; N2-C3-O4-N5 175°; C3-O4-N5-C6 -119°; O4-N5-C6-C7 24°,0.00
2,H11-O1-N2-C3 -180°; N2-C3-O4-N5 -178°; C3-O4-N5-C6 -116°; O4-N5-C6-C7 -100°,1.02
3,H11-O1-N2-C3 -180°; N2-C3-O4-N5 54°; C3-O4-N5-C6 158°; O4-N5-C6-C7 -29°,2.99
4,H11-O1-N2-C3 3°; N2-C3-O4-N5 178°; C3-O4-N5-C6 -119°; O4-N5-C6-C7 33°,3.36

### O/N=C/Oc1c(NO)cccc1C(F)F

conformer,shape,relative energy (kcal/mol)
1,H16-O1-N2-C3 173°; N2-C3-O4-C5 9°; C3-O4-C5-C6 -74°; C5-C6-N7-O8 171°; C6-N7-O8-H19 122°; hydrogen bond N7-H···N2 2.20 Å,0.00
2,H16-O1-N2-C3 174°; N2-C3-O4-C5 10°; C3-O4-C5-C6 -75°; C5-C6-N7-O8 171°; C6-N7-O8-H19 122°; hydrogen bond N7-H···N2 2.22 Å,1.03
3,H16-O1-N2-C3 -179°; N2-C3-O4-C5 160°; C3-O4-C5-C6 -81°; C5-C6-N7-O8 -158°; C6-N7-O8-H19 -125°,1.42
4,H16-O1-N2-C3 -177°; N2-C3-O4-C5 4°; C3-O4-C5-C6 -113°; C5-C6-N7-O8 153°; C6-N7-O8-H19 124°,1.78

### O/N=C/Oc1nc(/C=N/c2nc(S)c3cocc3n2)ns1

conformer,shape,relative energy (kcal/mol)
1,H22-O1-N2-C3 180°; N2-C3-O4-C5 180°; C3-O4-C5-N6 0°; N6-C7-C8-N9 2°; C8-N9-C10-N11 -139°,0.00
2,H22-O1-N2-C3 -180°; N2-C3-O4-C5 -178°; C3-O4-C5-N6 2°; N6-C7-C8-N9 -1°; C8-N9-C10-N11 -16°,0.40
3,H22-O1-N2-C3 180°; N2-C3-O4-C5 -179°; C3-O4-C5-N6 0°; N6-C7-C8-N9 -4°; C8-N9-C10-N11 137°,1.33
4,H22-O1-N2-C3 -180°; N2-C3-O4-C5 179°; C3-O4-C5-N6 -1°; N6-C7-C8-N9 -180°; C8-N9-C10-N11 -139°,1.68